Geometry, computed (isolated molecules, Å, at the energy minimum):

21
C6H12FNO
F -2.081 -0.544 -2.118
H 0.055 2.732 -1.189
H -0.126 -1.799 -0.029
H -2.058 1.584 -0.520
O 1.122 0.149 2.092
H -0.111 -0.150 -2.085
C 0.054 1.967 -0.412
C 2.042 -1.901 1.284
C 1.005 -0.806 1.344
H 1.818 -2.669 0.547
N -0.057 -0.955 0.508
C -1.183 -0.040 0.520
C -1.053 0.383 -1.952
H -1.155 1.130 -2.739
C -1.125 1.018 -0.582
H 0.998 1.426 -0.462
H -2.096 -0.623 0.419
H 0.015 2.458 0.558
H -1.186 0.452 1.491
H 3.005 -1.452 1.055
H 2.116 -2.358 2.268

Structure: CC(=O)NC[C@@H](C)CF

18
C5H9NO2S
C -0.593 1.076 0.600
O 1.071 0.671 -1.632
H -1.894 1.487 -1.057
N -1.401 0.645 1.750
C 1.586 -1.877 0.618
H 0.719 0.319 2.188
H -1.349 1.312 2.509
H 0.069 0.296 -3.631
S -0.129 -1.704 1.152
H -0.096 2.036 0.668
H 2.266 -1.664 1.441
O -0.667 0.379 -3.012
C -0.120 0.601 -1.801
H 1.716 -2.913 0.314
C -0.092 0.033 1.528
H 1.796 -1.219 -0.221
H -1.710 -0.212 -0.677
C -1.172 0.734 -0.738

Structure: CS[C@@H]1N[C@@H]1CC(=O)O

18
C5H9NO2S
C -0.893 -0.597 -0.486
H 0.882 2.874 1.506
H -1.406 -2.401 0.543
H 0.830 3.129 -0.257
H -0.179 4.113 0.817
C -0.229 0.482 0.270
O 1.747 -1.889 -0.258
H 0.483 0.217 1.042
C 0.248 3.126 0.660
C 0.692 -2.480 0.315
S -1.135 1.974 0.541
H -0.112 0.829 -1.755
N 0.229 0.141 -1.094
O 0.826 -3.334 1.148
H 1.435 -1.141 -0.815
H -0.858 -2.627 -1.111
H -1.876 -0.355 -0.872
C -0.681 -2.061 -0.193

Structure: CS[C@@H]1N[C@H]1CC(=O)O

30
C10H17NOSi
H 2.175 -0.653 2.893
C 1.670 -1.139 2.060
H 0.109 -2.657 1.855
H 0.460 2.428 -2.977
H 2.824 -3.286 3.134
H -0.112 3.695 -1.893
H 2.065 -4.216 1.830
H 3.695 -1.812 1.300
H -1.034 3.296 -3.344
H -2.522 0.479 -3.451
O 0.172 1.824 0.712
H -3.475 1.696 -0.208
C 0.930 -0.116 1.281
C -2.902 2.417 -0.791
H 0.521 -2.388 3.560
C 2.643 -2.086 1.314
H -1.003 -0.318 -3.051
H 2.304 -2.259 0.292
H -2.602 3.226 -0.124
N 0.957 1.142 1.641
H -0.073 -1.215 -0.412
H -2.432 -0.581 -2.047
C -1.884 0.163 -2.625
C -0.317 0.948 -0.200
C 0.132 -0.298 0.113
H -3.560 2.836 -1.554
C 0.912 -2.400 2.546
Si -1.409 1.622 -1.568
C 2.186 -3.222 2.254
C -0.431 2.876 -2.537

Structure: C[Si](C)(C)c1cc(C2CCC2)no1

30
C12H16O2
H 0.204 -0.327 -1.972
H -1.237 1.474 0.102
H 2.803 1.617 2.497
C -2.017 -1.070 -0.445
H 2.220 -0.054 2.467
C 2.806 1.827 -0.120
C 1.028 0.225 -0.061
H -0.823 -3.393 1.268
C -2.519 -2.421 0.090
H -1.557 -1.935 1.988
O -2.644 -0.053 0.289
H -3.514 -2.393 0.524
C 2.738 1.869 -1.512
C 1.961 1.015 0.626
H -2.460 -3.203 -0.664
C -0.615 -1.481 0.106
O 0.220 -0.539 0.731
C 2.021 0.961 2.123
C 1.805 1.086 -2.171
H -2.924 1.942 0.399
H 1.733 1.112 -3.249
H -2.432 1.364 -1.208
C 0.942 0.263 -1.449
C -2.277 1.248 -0.131
H 1.070 1.261 2.563
H 3.531 2.438 0.401
H -2.094 -0.871 -1.519
H 3.406 2.510 -2.069
H -0.065 -2.026 -0.667
C -1.314 -2.446 1.060

Structure: CO[C@@H]1CC[C@@H]1Oc1ccccc1C

30
C12H16O2
C -1.345 -2.931 -1.071
H 1.434 -2.982 -2.993
H -1.849 1.723 -0.657
H -0.581 -4.333 -2.503
C -0.004 -0.968 -0.701
O 0.286 0.230 -0.114
H -2.857 0.752 0.439
C -0.424 -3.392 -1.996
H -1.871 -1.361 0.293
H -2.163 2.207 2.371
H -0.772 0.023 1.655
H -2.233 -3.507 -0.849
C -0.243 2.112 1.390
C 0.711 -2.629 -2.269
H 2.303 2.445 1.791
H 2.762 -1.051 -2.697
C 0.942 -1.416 -1.636
H 2.767 -0.464 -1.028
H 1.864 0.772 2.190
C 1.773 1.813 2.509
H -2.008 3.485 1.144
C -1.955 1.352 0.361
C 2.156 -0.585 -1.922
C -0.624 0.734 0.837
C -1.731 2.469 1.407
H 0.292 2.668 0.610
C -1.142 -1.715 -0.419
H 1.875 0.415 -2.251
H 2.218 1.932 3.492
O 0.417 2.202 2.615

Structure: CO[C@@H]1CC[C@H]1Oc1ccccc1C